Calculated positions (Å), a relaxed molecule. Atoms in the order of the SMILES, hydrogens last

N#CCCC[C@H](Cl)c1ccc(F)cc1:

25
N#CCCC[C@H](Cl)c1ccc(F)cc1
N -0.472 3.526 1.414
C 0.340 2.838 1.868
C 1.357 1.923 2.389
C 2.155 1.253 1.265
C 1.286 0.616 0.188
C 0.200 -0.319 0.701
Cl 0.940 -1.621 1.708
C -0.615 -0.902 -0.418
C -1.890 -0.400 -0.661
C -2.646 -0.860 -1.735
C -2.100 -1.830 -2.553
F -2.821 -2.286 -3.589
C -0.837 -2.353 -2.338
C -0.095 -1.880 -1.265
H 0.855 1.173 3.000
H 2.022 2.480 3.046
H 2.796 0.501 1.721
H 2.802 1.993 0.794
H 1.917 0.068 -0.512
H 0.775 1.394 -0.384
H -0.467 0.210 1.380
H -2.300 0.362 -0.011
H -3.637 -0.482 -1.935
H -0.455 -3.116 -3.001
H 0.887 -2.289 -1.073

Bonds of each atom but hydrogen, with their lengths:
N1: C2 1.157
C2: N1 1.157, C3 1.464
C3: C2 1.464, C4 1.533, H15 1.090, H16 1.088
C4: C3 1.533, C5 1.523, H17 1.088, H18 1.090
C5: C4 1.523, C6 1.522, H19 1.090, H20 1.093
C6: C5 1.522, Cl7 1.805, C8 1.502, H21 1.089
Cl7: C6 1.805
C8: C6 1.502, C9 1.392, C14 1.394
C9: C8 1.392, C10 1.392, H22 1.082
C10: C9 1.392, C11 1.381, H23 1.079
C11: C10 1.381, F12 1.342, C13 1.384
F12: C11 1.342
C13: C11 1.384, C14 1.388, H24 1.081
C14: C8 1.394, C13 1.388, H25 1.081